# Computed heats of reaction (isolated molecules, 298.15 K, from a machine-learned potential, ±4 kJ/mol)

| reaction | type | reaction enthalpy (kJ/mol) | Gibbs energy of reaction (kJ/mol) | log10 K |
| --- | --- | --- | --- | --- |
| COC1COC(S(C)(=O)=O)C1 + ClCl (chlorine) -> COC1COC(S(C)(=O)=O)C1Cl + Cl (hydrogen chloride) | chlorination of a saturated carbon | -107.2 | -104.0 | 18.2 |
| COC1COC(S(C)(=O)=O)C1 + ClCl (chlorine) -> COC1(Cl)COC(S(C)(=O)=O)C1 + Cl (hydrogen chloride) | chlorination of a saturated carbon | -135.2 | -131.3 | 23.0 |
| O=C(Nc1c2ccccc2cc2cnccc12)c1cccnc1 + O[N+](=O)[O-] (nitric acid) -> O=C(Nc1c2ccncc2cc2cc([N+](=O)[O-])ccc12)c1cccnc1 + O (water) | nitration of the aromatic ring with nitric acid | -125.3 | -118.6 | 20.8 |
| O=C(Nc1c2ccccc2cc2cnccc12)c1cccnc1 + C (methane) -> Cc1cccnc1 (3-methylpyridine) + O=CNc1c2ccccc2cc2cnccc12 | exchange of groups with methane | 32.7 | 16.4 | -2.9 |